Geometry and vibrations, calculated (isolated molecules, Å, at the energy minimum)

N#C[C@@]1(OC(=O)c2cnccn2)CCN[C@H](F)O1, C10H9FN4O3

27
C10H9FN4O3
N 1.7520 2.3464 1.6524
C 0.9341 1.7643 1.0794
C -0.2093 1.1499 0.3424
O 0.2319 0.0411 -0.4235
C 0.8429 -0.9595 0.2347
O 1.0423 -0.9738 1.4215
C 1.2531 -2.0665 -0.6792
C 1.9499 -3.1429 -0.1348
N 2.3422 -4.1730 -0.8847
C 2.0266 -4.1036 -2.1772
C 1.3307 -3.0241 -2.7170
N 0.9372 -1.9957 -1.9721
C -1.3472 0.7968 1.2916
C -2.0054 2.0835 1.7873
N -2.3684 2.9743 0.6872
C -1.2391 3.2150 -0.1330
F -1.6145 3.8938 -1.2310
O -0.6411 2.0299 -0.6536
H 2.1886 -3.1621 0.9187
H 2.3353 -4.9300 -2.8030
H 1.0866 -2.9905 -3.7700
H -0.9709 0.1960 2.1152
H -2.0566 0.2077 0.7087
H -1.3228 2.6225 2.4470
H -2.8972 1.8554 2.3644
H -3.0947 2.5602 0.1129
H -0.4860 3.7849 0.4157

Vibrational wavenumbers, cm⁻¹: 26, 38, 66, 97, 107, 118, 154, 170, 208, 230, 255, 304, 320, 386, 406, 419, 448, 461, 476, 501, 565, 575, 618, 636, 671, 728, 737, 770, 784, 838, 885, 894, 925, 941, 979, 995, 1004, 1022, 1034, 1049, 1068, 1090, 1149, 1168, 1180, 1197, 1203, 1206, 1223, 1282, 1300, 1321, 1342, 1365, 1383, 1410, 1416, 1441, 1485, 1503, 1504, 1513, 1583, 1621, 1786, 2284, 3057, 3066, 3071, 3131, 3146, 3183, 3199, 3210, 3511
Zero-point energy: 123.6 kcal/mol
Entropy at 298.15 K (vibrations below 60 cm^-1 counted as 60): 515.4 J/(mol K)
Rotational constants (GHz): 1.002, 0.218, 0.201

C[Si](C)(C)c1cc(F)c(C(F)F)cc1/C=C(/c1ncns1)C(F)F, C15H15F5N2SSi

39
C15H15F5N2SSi
C 0.0159 1.7443 2.7075
Si -0.9524 1.8369 1.1128
C -0.0071 2.7953 -0.1797
C -2.5811 2.6857 1.4446
C -1.3303 0.0844 0.4947
C -2.6500 -0.3673 0.5346
C -2.9672 -1.6458 0.1078
F -4.2481 -2.0451 0.1618
C -2.0111 -2.5283 -0.3574
C -2.3905 -3.9046 -0.8098
F -1.3895 -4.7783 -0.5370
F -2.5634 -3.9157 -2.1603
C -0.6921 -2.0873 -0.4135
C -0.3461 -0.7958 -0.0161
C 1.0521 -0.3510 -0.0816
C 1.9227 -0.5344 -1.0909
C 3.2983 -0.0456 -0.9376
N 3.7511 0.4476 0.1987
C 5.0521 0.7963 0.0332
N 5.6382 0.6106 -1.1285
S 4.5197 -0.0350 -2.1421
C 1.5300 -1.2012 -2.3709
F 2.0809 -0.5457 -3.4303
F 2.0110 -2.4745 -2.4167
H -0.5133 1.1416 3.4467
H 0.1383 2.7472 3.1207
H 1.0121 1.3211 2.5792
H -0.5183 2.7693 -1.1429
H 1.0032 2.4127 -0.3237
H 0.0744 3.8400 0.1265
H -2.3932 3.7114 1.7660
H -3.2087 2.7290 0.5536
H -3.1466 2.1943 2.2374
H -3.4522 0.2607 0.8961
H -3.3050 -4.2724 -0.3523
H 0.0717 -2.7812 -0.7382
H 1.4343 0.1950 0.7722
H 5.6058 1.2217 0.8559
H 0.4545 -1.2359 -2.5205

Vibrational wavenumbers, cm⁻¹: 9, 21, 28, 29, 40, 50, 51, 67, 102, 117, 127, 141, 143, 153, 164, 176, 184, 204, 206, 219, 224, 254, 261, 271, 283, 291, 317, 355, 419, 456, 496, 509, 520, 534, 548, 595, 606, 633, 640, 656, 679, 686, 693, 702, 706, 721, 724, 756, 776, 777, 793, 810, 854, 866, 868, 883, 893, 910, 930, 936, 965, 1025, 1068, 1087, 1096, 1114, 1142, 1190, 1195, 1212, 1254, 1279, 1289, 1294, 1295, 1302, 1304, 1312, 1353, 1386, 1389, 1411, 1423, 1429, 1438, 1458, 1459, 1461, 1470, 1473, 1478, 1508, 1516, 1615, 1659, 1676, 3028, 3028, 3029, 3108, 3108, 3111, 3115, 3118, 3121, 3131, 3135, 3180, 3196, 3200, 3231
Zero-point energy: 174.3 kcal/mol
Entropy at 298.15 K (vibrations below 60 cm^-1 counted as 60): 713.4 J/(mol K)
Rotational constants (GHz): 0.250, 0.142, 0.100

C[Si](C)(C)c1cc(F)c(C(F)F)cc1/C=C(\c1ncns1)C(F)F, C15H15F5N2SSi

39
C15H15F5N2SSi
C -2.7769 1.4749 0.6871
Si -1.8944 0.7856 -0.8074
C -0.7704 2.0781 -1.5468
C -3.1596 0.2706 -2.0805
C -0.9087 -0.7654 -0.3346
C -1.0531 -1.9187 -1.1127
C -0.3460 -3.0654 -0.8024
F -0.5076 -4.1553 -1.5695
C 0.5197 -3.1355 0.2745
C 1.2353 -4.4139 0.5887
F 2.3663 -4.1579 1.2917
F 0.4526 -5.2026 1.3739
C 0.6752 -1.9956 1.0553
C -0.0183 -0.8244 0.7577
C 0.2065 0.3634 1.6141
C 1.1951 1.2482 1.4283
C 2.1976 1.1874 0.3659
N 3.1488 2.0942 0.2735
C 3.9230 1.8095 -0.8072
N 3.6457 0.7626 -1.5490
S 2.3276 0.0253 -0.8987
C 1.3003 2.4680 2.3087
F 0.5590 2.3123 3.4336
F 0.7826 3.5374 1.6443
H -3.5156 2.2093 0.3597
H -3.3057 0.6962 1.2385
H -2.0970 1.9809 1.3719
H -0.0959 2.5094 -0.8071
H -0.1707 1.6683 -2.3604
H -1.3747 2.8917 -1.9537
H -2.6979 -0.0655 -3.0098
H -3.8076 -0.5261 -1.7131
H -3.7924 1.1260 -2.3228
H -1.7161 -1.9445 -1.9662
H 1.5020 -4.9857 -0.2967
H 1.3601 -2.0217 1.8919
H -0.4709 0.5279 2.4425
H 4.7608 2.4432 -1.0533
H 2.3213 2.7080 2.5899

Vibrational wavenumbers, cm⁻¹: 17, 22, 32, 41, 45, 48, 58, 68, 104, 119, 136, 139, 152, 169, 174, 181, 188, 202, 204, 209, 223, 256, 258, 272, 285, 318, 333, 359, 422, 458, 480, 485, 516, 537, 562, 574, 605, 611, 633, 644, 674, 684, 693, 703, 705, 728, 743, 758, 774, 778, 785, 847, 851, 864, 867, 877, 892, 907, 913, 929, 932, 996, 1046, 1098, 1101, 1115, 1156, 1193, 1203, 1212, 1241, 1269, 1286, 1291, 1291, 1298, 1300, 1306, 1337, 1378, 1384, 1403, 1414, 1424, 1454, 1456, 1460, 1464, 1469, 1473, 1480, 1506, 1515, 1612, 1659, 1698, 3027, 3028, 3028, 3106, 3106, 3110, 3114, 3122, 3124, 3125, 3143, 3179, 3195, 3201, 3233
Zero-point energy: 174.2 kcal/mol
Entropy at 298.15 K (vibrations below 60 cm^-1 counted as 60): 709.0 J/(mol K)
Rotational constants (GHz): 0.250, 0.160, 0.134